Computed electron affinities of radicals (gas phase, 298.15 K, from a machine-learned potential, ±0.02 eV)

radical: anion | electron affinity (eV)
- COOC(=O)[CH]C1CC1: COOC(=O)[CH-]C1CC1 | 1.754
- [CH2]S(=O)(=O)C1COO1: [CH2-]S(=O)(=O)C1COO1 | 2.690
- [C]#CC=COCF: [C-]#CC=COCF | 3.147
- NCO[CH]C(=O)O: NCO[CH-]C(=O)O | 1.632